Computed geometry and vibrations (gas phase, Å, at the energy minimum):

**CC(=O)OCC(=O)SC[S@](C)=O, C6H10O4S2**

22
CC(=O)OCC(=O)SC[S@](C)=O C6H10O4S2
H 2.64 3.04 0.67
S -0.74 -2.19 -0.13
H -2.10 1.10 0.29
O -0.30 0.07 -1.44
C 2.11 1.07 0.11
C 1.68 -1.06 -0.70
C -2.19 0.46 1.16
H -2.63 1.01 2.00
C 0.18 -0.87 -0.86
O 1.38 0.83 1.04
H -2.98 -2.51 -0.85
C -2.39 -1.64 -0.56
S -3.31 -0.88 0.81
H 2.45 2.78 -1.08
H -2.32 -0.92 -1.39
H 1.89 -1.51 0.27
H -1.22 0.06 1.45
H 3.88 2.17 -0.27
O 2.38 0.16 -0.86
H 2.03 -1.72 -1.49
C 2.82 2.36 -0.15
O -3.24 -1.83 1.95

Frequencies (harmonic, cm-1): 32, 49, 57, 69, 81, 98, 128, 169, 198, 241, 257, 299, 311, 332, 340, 437, 462, 500, 524, 606, 635, 656, 698, 756, 814, 829, 864, 951, 971, 987, 1026, 1036, 1074, 1115, 1130, 1167, 1233, 1271, 1304, 1335, 1398, 1402, 1415, 1446, 1470, 1476, 1481, 1487, 1758, 1806, 3047, 3066, 3068, 3075, 3138, 3144, 3147, 3156, 3160, 3185
Zero-point energy: 102.0 kcal/mol
Entropy at 298.15 K (vibrations below 60 cm^-1 counted as 60): 506.5 J/(mol K)
Rotational constants (GHz): 1.429, 0.394, 0.349

**ONc1ncccn1, C4H5N3O**

13
ONc1ncccn1 C4H5N3O
N 0.40 0.63 0.71
H -2.02 -1.54 1.56
C 0.52 0.20 -0.54
H 1.29 0.88 -2.27
H -0.62 0.34 2.47
N 1.52 0.78 -1.29
H -1.65 -2.16 -0.85
N -0.18 -0.77 -1.15
C -0.51 0.00 1.46
O 1.99 2.01 -0.79
C -1.29 -1.03 0.96
C -1.08 -1.37 -0.38
H 1.63 2.02 0.11

Frequencies (harmonic, cm-1): 133, 206, 270, 373, 415, 483, 518, 576, 646, 716, 803, 815, 904, 1001, 1007, 1009, 1071, 1097, 1124, 1238, 1294, 1368, 1402, 1479, 1488, 1571, 1616, 1643, 3178, 3188, 3232, 3592, 3619
Zero-point energy: 61.6 kcal/mol
Entropy at 298.15 K (vibrations below 60 cm^-1 counted as 60): 334.4 J/(mol K)
Rotational constants (GHz): 5.306, 1.714, 1.302

**CO/C(=C\CCl)C1CC1, C7H11ClO**

20
CO/C(=C\CCl)C1CC1 C7H11ClO
C 0.51 -1.49 0.18
H 0.94 0.18 2.34
H 1.06 -1.58 1.10
C -1.15 0.92 -1.79
H -1.97 0.88 -1.08
C -0.17 1.73 1.22
O -0.26 -0.18 -1.58
C 0.01 -2.74 -0.46
H -0.20 2.80 1.16
H 0.80 -3.48 -0.57
H -1.11 1.25 1.44
H 1.36 1.62 -0.36
H 1.89 1.70 2.04
Cl -1.23 -3.52 0.59
H -0.46 -2.54 -1.41
C 0.32 -0.28 -0.35
C 0.76 0.99 0.28
C 1.07 1.07 1.75
H -1.53 0.80 -2.80
H -0.63 1.87 -1.70

Frequencies (harmonic, cm-1): 34, 75, 81, 97, 178, 205, 231, 284, 339, 381, 491, 543, 669, 720, 745, 803, 830, 853, 914, 932, 952, 1055, 1061, 1088, 1106, 1138, 1145, 1175, 1180, 1206, 1209, 1229, 1259, 1281, 1349, 1424, 1471, 1484, 1495, 1505, 1512, 1516, 1725, 3034, 3103, 3108, 3144, 3151, 3154, 3160, 3179, 3214, 3236, 3252
Zero-point energy: 105.4 kcal/mol
Entropy at 298.15 K (vibrations below 60 cm^-1 counted as 60): 421.7 J/(mol K)
Rotational constants (GHz): 1.983, 0.771, 0.640

**N#Cc1ccncc1S, C6H4N2S**

13
N#Cc1ccncc1S C6H4N2S
C 0.56 0.30 0.29
C 1.57 1.27 0.59
C -1.40 -0.41 -0.87
N -1.38 -1.60 -0.30
H -0.40 -2.85 1.02
H 0.42 2.73 -0.94
N 2.38 2.08 0.81
S -0.65 2.12 -1.46
C -0.40 -1.87 0.57
H -2.21 -0.22 -1.57
C 0.59 -0.95 0.89
H 1.37 -1.20 1.59
C -0.46 0.60 -0.62

Frequencies (harmonic, cm-1): 123, 135, 173, 203, 279, 381, 397, 450, 500, 584, 585, 718, 750, 799, 844, 942, 960, 987, 1059, 1136, 1178, 1238, 1255, 1310, 1432, 1509, 1579, 1620, 2279, 2700, 3171, 3196, 3219
Zero-point energy: 53.9 kcal/mol
Entropy at 298.15 K (vibrations below 60 cm^-1 counted as 60): 368.0 J/(mol K)
Rotational constants (GHz): 1.993, 1.400, 0.822